Electron affinities of radicals, calculated (gas phase, 298.15 K, machine-learned potential, ±0.4 kcal/mol)

radical	anion	electron affinity (kcal/mol)
PC[S]	PC[S-]	49.8